Enthalpies of isomers, calculated (gas phase, 298.15 K):

C10H12N2OS (±3 kJ/mol):

isomer                        relative enthalpy (kJ/mol)
C=CCNC(=S)NOc1ccccc1          213
Cc1ccc(NC(=S)N[C@@H]2CO2)cc1  94
CSc1cc(C(C)=O)nc(C2CC2)n1     59
CCOc1cccc2[nH]c(SC)nc12       0

C12H21N2OP (±3 kJ/mol):

isomer                                relative enthalpy (kJ/mol)
CCC[P@@](CCCOCC)c1ccnnc1              185
CCc1cc(/C=N/O)c([P@@](C)CC(C)C)[nH]1  150
CP(C)n1ccc(N[C@@]2(C(C)(C)C)CO2)c1    123
CP(C)c1n[nH]cc1OC1CCCCCC1             113
CP(C)O[C@@H](C1CCCCC1)n1cccn1         0

C4H13NO2Si (±1.5 kJ/mol):

isomer                       relative enthalpy (kJ/mol)
NCCOCOC[SiH3]                228
COC(N)(C[SiH3])OC            175
NCC[C@@H](O)[C@@H](O)[SiH3]  153
CN(C)[SiH2]OCCO              0

C12H19ClN4O5S (±1.4 kJ/mol):

isomer                                                         relative enthalpy (kJ/mol)
C#CO/N=C/[C@@]1(Cl)S[C@H](NN)O[C@H](OC)[C@]1(C(=O)OC)N(C)C     33
C#CO/N=C/[C@@]1(Cl)S[C@H](NN)O[C@@H](OC)[C@@]1(C(=O)OC)N(C)C   10
C#CO/N=C\[C@@]1(Cl)S[C@@H](NN)O[C@@H](OC)[C@@]1(C(=O)OC)N(C)C  10
C#CO/N=C/[C@@]1(Cl)S[C@@H](NN)O[C@H](OC)[C@@]1(C(=O)OC)N(C)C   0

C3H6ClNOS (±1.4 kJ/mol):

isomer       relative enthalpy (kJ/mol)
N=C(CCl)OCS  68
O=C(CCl)NCS  0

C5H8N2O4S2 (±2 kJ/mol):

isomer                            relative enthalpy (kJ/mol)
CS(=O)(=O)c1cc(S(C)(=O)=O)[nH]n1  133
CS(=O)(=O)c1c[nH]c(S(C)(=O)=O)n1  75
NS(=O)(=O)c1sc(O)nc1CCO           0